Computed bonds broken and formed (gas phase, 298.15 K, bond dissociation enthalpies in kcal/mol, ±0.6 kcal/mol)

CCCCc1cccc(NC(C)=O)c1 + ammonia, N -> acetamide, CC(N)=O + CCCCc1cccc(N)c1
Broken: C-N in CCCCc1cccc(NC(C)=O)c1 82.9, N-H in ammonia, N 107.2
Formed: C-N in acetamide, CC(N)=O 98.0, N-H in CCCCc1cccc(N)c1 90.6
ΔH = 190.1 - 188.6 = 1.5 kcal/mol

CCCCc1cccc(O)c1 + hydrogen fluoride, F -> Oc1cccc(CCCF)c1 + methane, C
Broken: C-C in CCCCc1cccc(O)c1 89.5, F-H in hydrogen fluoride, F 136.3
Formed: C-F in Oc1cccc(CCCF)c1 113.9, C-H in methane, C 104.7
ΔH = 225.8 - 218.6 = 7.2 kcal/mol

CCCc1cccc(-c2ccccc2)c1 + hydrogen fluoride, F -> FCCc1cccc(-c2ccccc2)c1 + methane, C
Broken: C-C in CCCc1cccc(-c2ccccc2)c1 90.1, F-H in hydrogen fluoride, F 136.3
Formed: C-F in FCCc1cccc(-c2ccccc2)c1 113.5, C-H in methane, C 104.7
ΔH = 226.4 - 218.2 = 8.2 kcal/mol

CCCc1cccc(C(C)C)c1 + chlorine, ClCl -> CC(C)c1cccc(CCl)c1 + chloroethane, CCCl
Broken: C-C in CCCc1cccc(C(C)C)c1 76.8, Cl-Cl in chlorine, ClCl 57.8
Formed: C-Cl in CC(C)c1cccc(CCl)c1 71.7, C-Cl in chloroethane, CCCl 84.7
ΔH = 134.6 - 156.4 = -21.8 kcal/mol

CCCc1cccc(C(N)=O)c1 + hydrogen sulfide, S -> NC(=O)c1cccc(CCCS)c1 + hydrogen, [H][H]
Broken: C-H in CCCc1cccc(C(N)=O)c1 101.6, S-H in hydrogen sulfide, S 90.9
Formed: C-S in NC(=O)c1cccc(CCCS)c1 74.8, H-H in hydrogen, [H][H] 104.1
ΔH = 192.5 - 178.9 = 13.6 kcal/mol

CCCc1cccc(CN)c1 + hydrogen fluoride, F -> CCF + Cc1cccc(CN)c1
Broken: C-C in CCCc1cccc(CN)c1 76.7, F-H in hydrogen fluoride, F 136.3
Formed: C-F in CCF 113.1, C-H in Cc1cccc(CN)c1 89.4
ΔH = 213.0 - 202.5 = 10.5 kcal/mol

CCCc1cccc(N)c1 + hydrogen bromide, Br -> Nc1cccc(CCBr)c1 + methane, C
Broken: C-C in CCCc1cccc(N)c1 89.9, Br-H in hydrogen bromide, Br 87.2
Formed: C-Br in Nc1cccc(CCBr)c1 72.0, C-H in methane, C 104.7
ΔH = 177.1 - 176.7 = 0.4 kcal/mol